## Electron affinities of radicals (computed, isolated molecules, 298.15 K, from a machine-learned potential, ±0.6 kcal/mol)

radical: anion, electron affinity (kcal/mol)
COC(=O)[C](O)C=Cc1ccc(N)cc1: COC(=O)[C-](O)C=Cc1ccc(N)cc1, 34.2
COC(=O)C(O)C=Cc1ccc([NH])cc1: COC(=O)C(O)C=Cc1ccc([NH-])cc1, 45.8
[CH2]C(=O)Nc1cc(OC)n[nH]1: [CH2-]C(=O)Nc1cc(OC)n[nH]1, 52.3
COC(=O)C([O])C=Cc1ccc(N)cc1: COC(=O)C([O-])C=Cc1ccc(N)cc1, 58.8
COC1=N[N]C(NC(C)=O)=C1: COc1cc(NC(C)=O)[n-]n1, 61.1
COc1cc([N]C(C)=O)[nH]n1: COc1cc([N-]C(C)=O)[nH]n1, 67.3
COC(=O)C([O])(C#N)CC(C)(C)C: COC(=O)C([O-])(C#N)CC(C)(C)C, 75.4